**Binding of pairs of molecules (computed, gas phase, best geometry found, against the relaxed molecules far apart, machine-learned potential, ±0.1 kcal/mol)**

pair                  energy gained on contact (kcal/mol)
Cc1ccccc1 with O=C=O  3.0
CO with O=C=O         3.6